## Reaction energies, calculated (gas phase, 298.15 K, machine-learned potential, ±0.6 kcal/mol)

{"reaction": "CN(C)C(=O)CO + C ⇌ CCO + CN(C)C=O", "heat_of_reaction_kcal_per_mol": 8.0, "gibbs_energy_of_reaction_kcal_per_mol": 5.9}
{"reaction": "CC(=O)CC(O)C(=O)O + CO ⇌ COC(=O)C(O)CC(C)=O + O", "heat_of_reaction_kcal_per_mol": -4.4, "gibbs_energy_of_reaction_kcal_per_mol": -3.6}